**Geometry (computed, isolated molecules, Å, at the energy minimum)**

41
C13H20N6OS
H 3.02 -2.11 -1.43
H 0.33 2.47 -0.73
N -1.18 -0.94 -2.18
N 2.24 0.48 4.10
H 1.29 2.23 4.72
O 0.20 -1.22 3.27
H -1.42 3.17 -2.56
N -0.60 0.63 -0.58
H 1.77 -0.06 4.81
H -1.31 0.16 -0.01
N 0.01 -3.17 -0.38
H -3.11 0.74 -1.77
C 1.44 1.66 3.80
C 1.04 -2.96 -1.18
H -1.63 3.88 -0.20
H -0.76 -2.74 1.50
C 0.07 -2.61 0.83
C -1.78 2.83 -0.46
C -0.67 -2.84 -3.25
H 2.74 0.23 2.08
C 1.17 -1.15 2.54
H 1.98 2.29 3.10
C -1.00 0.49 -1.97
H -2.50 1.11 -3.38
H -3.12 3.20 -2.12
C -2.18 2.69 -1.93
C 1.18 -1.85 1.23
N 2.25 -1.70 0.44
H -1.42 -3.23 -2.58
H -2.59 2.45 0.17
N -0.54 -1.38 -3.15
C -0.51 2.03 -0.18
C -2.30 1.22 -2.32
C 2.18 -2.25 -0.77
H 0.46 1.43 3.38
H -0.85 -3.11 -4.29
H -0.26 2.07 0.88
S 0.96 -3.54 -2.85
H -0.18 0.86 -2.60
H 3.21 -1.10 3.10
C 2.41 -0.36 2.93
SMILES: CNCC(=O)c1cnc(SC/N=N/[C@H]2CCCCN2)cn1

20
C7H8BrN3O
C -0.87 -0.20 0.47
O 0.99 0.76 1.57
C 3.05 1.32 -0.78
H -4.53 -0.91 0.05
N -1.22 -0.96 -0.56
H 2.38 2.04 -0.30
N 2.91 -0.04 -0.28
H 4.08 1.66 -0.63
H 1.52 -1.60 -0.24
C -2.98 0.07 1.21
H 1.17 -0.34 -1.38
H 2.85 1.32 -1.85
N -1.70 0.33 1.38
H -2.81 -1.83 -1.54
C -3.47 -0.71 0.17
H 3.18 -0.05 0.70
Br -4.19 0.80 2.46
C 1.55 -0.52 -0.38
C 0.60 0.09 0.64
C -2.52 -1.21 -0.70
SMILES: CNCC(=O)c1nccc(Br)n1

34
C10H20F2N2
H 2.55 -1.57 -1.79
H 0.56 -1.46 1.86
N -1.56 -1.67 1.77
H 2.14 1.02 -3.47
H -1.02 -0.27 3.29
C 2.74 2.05 -1.83
H 3.66 2.36 -2.33
C -3.09 0.69 0.69
C -1.81 -0.46 2.54
H -2.76 -0.56 3.06
H -1.63 -2.48 2.38
H -3.08 1.50 -0.03
F 2.25 -2.39 -0.01
H 0.27 1.01 1.48
C -0.55 0.79 0.79
H -1.01 -0.77 -0.64
N 2.23 0.85 -2.48
H 2.98 1.84 -0.79
H 0.28 1.28 -1.74
C 1.74 -1.72 -1.08
H -0.07 -2.62 0.68
C 1.11 -0.41 -0.67
H 2.03 2.88 -1.85
C -1.86 0.74 1.59
C -0.23 -0.54 0.09
H -0.60 1.61 0.07
F 0.82 -2.54 -1.66
H -3.14 -0.26 0.15
H -1.91 1.64 2.19
H -4.00 0.77 1.28
H 1.84 0.08 -0.02
C -0.25 -1.65 1.14
C 0.94 0.43 -1.95
H 0.44 -0.19 -2.69
SMILES: CNC[C@H](C(F)F)[C@H]1CNC[C@H](C)C1

34
C10H20F2N2
H -2.43 2.10 -2.71
H -1.48 0.25 -0.51
H -3.16 2.05 -1.11
H -2.58 3.58 -1.76
C -1.01 2.26 -1.08
C 0.66 0.50 -0.36
N 0.40 -3.22 0.49
H 2.70 -2.35 -0.34
H -0.72 -1.45 0.88
H -0.13 -5.07 1.31
F 3.08 -0.71 0.73
C -0.14 -4.02 1.58
H 1.44 1.00 -0.94
H -0.24 2.76 -1.69
H -0.12 -3.43 -0.36
H -0.66 0.36 -2.06
H -1.10 3.91 0.31
H 0.49 -3.89 2.46
H 1.61 1.01 1.53
C 0.99 -1.00 -0.36
H -1.73 2.39 0.93
H -1.17 -3.73 1.86
N 0.33 2.57 1.02
C -0.68 0.77 -1.04
C -0.93 2.83 0.33
H 0.63 -1.41 -1.31
C 0.65 1.14 1.04
H 0.83 -1.60 1.70
C 0.31 -1.79 0.76
C -2.37 2.52 -1.70
H 1.08 3.07 0.55
H -0.11 0.66 1.66
C 2.47 -1.28 -0.36
F 3.06 -0.74 -1.46
SMILES: CNC[C@H](C(F)F)[C@@H]1CNC[C@H](C)C1